A relaxed molecule: calculated positions (Å); atoms in the order of the SMILES, hydrogens last

C=C(C)[C@@H](O)CC(=O)Cc1cccs1

Bonds of each atom but hydrogen, with their lengths:
C1: C2 1.332, H15 1.078, H16 1.082
C2: C1 1.332, C3 1.502, C4 1.506
C3: C2 1.502, H17 1.088, H18 1.091, H19 1.091
C4: C2 1.506, O5 1.411, C6 1.527, H20 1.099
O5: C4 1.411, H21 0.963
C6: C4 1.527, C7 1.509, H22 1.095, H23 1.091
C7: C6 1.509, O8 1.214, C9 1.519
O8: C7 1.214
C9: C7 1.519, C10 1.500, H24 1.088, H25 1.092
C10: C9 1.500, C11 1.369, S14 1.718
C11: C10 1.369, C12 1.421, H26 1.081
C12: C11 1.421, C13 1.365, H27 1.079
C13: C12 1.365, S14 1.711, H28 1.077
S14: C10 1.718, C13 1.711

Double bonds: C1=C2, C7=O8
Aromatic bonds: C10:C11, C10:S14, C11:C12, C12:C13, C13:S14

{"atoms": ["C", "C", "C", "C", "O", "C", "C", "O", "C", "C", "C", "C", "C", "S", "H", "H", "H", "H", "H", "H", "H", "H", "H", "H", "H", "H", "H", "H"],
 "positions": [[-2.604, -0.541, -2.978], [-1.889, 0.068, -2.033], [-1.205, 1.386, -2.257], [-1.735, -0.526, -0.658], [-2.576, -1.651, -0.522], [-0.283, -0.914, -0.389], [-0.054, -1.414, 1.016], [-0.965, -1.68, 1.773], [1.391, -1.552, 1.463], [1.988, -0.19, 1.662], [1.622, 0.755, 2.582], [2.366, 1.96, 2.461], [3.278, 1.912, 1.447], [3.237, 0.403, 0.642], [-3.097, -1.48, -2.783], [-2.711, -0.094, -3.958], [-1.475, 1.796, -3.228], [-1.488, 2.107, -1.488], [-0.119, 1.29, -2.224], [-2.021, 0.242, 0.074], [-2.477, -1.937, 0.392], [0.004, -1.713, -1.081], [0.398, -0.08, -0.568], [1.404, -2.12, 2.391], [1.953, -2.101, 0.705], [0.849, 0.586, 3.318], [2.232, 2.82, 3.099], [3.976, 2.672, 1.14]]}